Torsional energies of CC#CCS(N)(=O)=O (calculated, isolated molecules, the rest relaxed at each angle, atoms numbered as in the SMILES, hydrogens last, machine-learned potential, ±0.4 kJ/mol)

C3-C4-S5-N6 angle (degrees),relative energy (kJ/mol)
0,18
15,15
30,9
45,3
60,0
75,2
90,8
105,14
120,18
135,16
150,11
165,6
180,3
195,6
210,11
225,16
240,18
255,14
270,8
285,2
300,0
315,3
330,9
345,15